# Electron affinities of radicals, calculated (gas phase, 298.15 K, ±1.8 kJ/mol)

| radical | anion | electron affinity (kJ/mol) |
| --- | --- | --- |
| NCC1C=C1C[O] | NCC1C=C1C[O-] | 234 |
| [O]C(=O)C1=CC1 | O=C([O-])C1=CC1 | 351 |